## Deprotonation enthalpies (computed, gas phase, 298.15 K, from a machine-learned potential, ±1.9 kJ/mol)

### Clc1c[nH]c(-c2ccccc2)n1

ion formed: atom, deprotonation enthalpy (kJ/mol)
Clc1c[n-]c(-c2ccccc2)n1: N, 1394

### Clc1c[nH]c(Br)n1

Clc1c[n-]c(Br)n1: N, 1379

### Clc1c[nH]c(C2CC2)n1

Clc1c[n-]c(C2CC2)n1: N, 1424

### Clc1c[nH]c(Cl)n1

Clc1c[n-]c(Cl)n1: N, 1382